Calculated bonds broken and formed (isolated molecules, 298.15 K, bond dissociation enthalpies in kcal/mol, ±0.5 kcal/mol)

C#CC(C)CBr + hydrogen bromide (Br) → C#CC(C)C(Br)Br + hydrogen ([H][H]); broken C-H in C#CC(C)CBr 99.9, Br-H in hydrogen bromide (Br) 87.2; formed C-Br in C#CC(C)C(Br)Br 65.9, H-H in hydrogen ([H][H]) 104.1; ΔH 187.1 - 170.0 = 17.1 kcal/mol

CC#CCC1CC1 + methane (C) → CCC#CCC1CC1 + hydrogen ([H][H]); broken C-H in CC#CCC1CC1 90.7, C-H in methane (C) 104.7; formed C-C in CCC#CCC1CC1 78.3, H-H in hydrogen ([H][H]) 104.1; ΔH 195.4 - 182.4 = 13.0 kcal/mol

CCc1nccc(Cc2ccccc2)n1 + bromine (BrBr) → hydrogen bromide (Br) + CC(Br)c1nccc(Cc2ccccc2)n1; broken H-C in CCc1nccc(Cc2ccccc2)n1 88.7, Br-Br in bromine (BrBr) 46.0; formed H-Br in hydrogen bromide (Br) 87.2, C-Br in CC(Br)c1nccc(Cc2ccccc2)n1 58.9; ΔH 134.7 - 146.1 = -11.4 kcal/mol

CSc1ccc(F)s1 + chloromethane (CCl) → methane (C) + Fc1ccc(SCCl)s1; broken H-C in CSc1ccc(F)s1 95.0, C-Cl in chloromethane (CCl) 83.6; formed H-C in methane (C) 104.7, C-Cl in Fc1ccc(SCCl)s1 76.8; ΔH 178.6 - 181.5 = -2.9 kcal/mol

C#Cc1cccc2ccc(C(N)=O)cc12 + methane (C) → C#Cc1cccc2ccc(C)cc12 + formamide (NC=O); broken C-C in C#Cc1cccc2ccc(C(N)=O)cc12 101.1, C-H in methane (C) 104.7; formed C-C in C#Cc1cccc2ccc(C)cc12 103.7, C-H in formamide (NC=O) 93.8; ΔH 205.8 - 197.5 = 8.3 kcal/mol

cyclobutyloxirane (C1CC(C2CO2)C1) + chloromethane (CCl) → methane (C) + ClC1CCC1C1CO1; broken H-C in cyclobutyloxirane (C1CC(C2CO2)C1) 101.1, C-Cl in chloromethane (CCl) 83.6; formed H-C in methane (C) 104.7, C-Cl in ClC1CCC1C1CO1 88.9; ΔH 184.7 - 193.6 = -8.9 kcal/mol